Bond dissociation enthalpies, computed (gas phase, 298.15 K, some bonds left out, ±0.5 kcal/mol)

**CS(=O)(=O)CC1CO1**

bond	radicals formed	bond dissociation enthalpy (kcal/mol)
C-H	[CH2]S(=O)(=O)CC1CO1 + hydrogen atom, [H]	104.5
C-H	CS(=O)(=O)CC1[CH]O1 + hydrogen atom, [H]	104.2
C-H	CS(=O)(=O)C[C]1CO1 + hydrogen atom, [H]	102.3
C-H	CS(=O)(=O)[CH]C1CO1 + hydrogen atom, [H]	99.6
C-C	[CH2]S(C)(=O)=O + [CH]1CO1	99.6
C-S	methyl radical, [CH3] + O=[S](=O)CC1CO1	73.6
C-S	C[S](=O)=O + [CH2]C1CO1	70.2

**CC(C)c1nccc(CO)n1**

bond	radicals formed	bond dissociation enthalpy (kcal/mol)
C-H	CC(C)c1nc[c]c(CO)n1 + hydrogen atom, [H]	114.6
C-H	CC(C)c1n[c]cc(CO)n1 + hydrogen atom, [H]	106.9
O-H	CC(C)c1nccc(C[O])n1 + hydrogen atom, [H]	106.6
C-H	[CH2]C(C)c1nccc(CO)n1 + hydrogen atom, [H]	102.5
C-C	isopropyl radical, C[CH]C + OCc1ccn[c]n1	101.1
C-C	CC(C)c1n[c]ccn1 + [CH2]O	96.9
C-H	C[C](C)c1nccc(CO)n1 + hydrogen atom, [H]	85.8
C-O	[CH2]c1ccnc(C(C)C)n1 + hydroxyl radical, [OH]	85.3
C-H	CC(C)c1nccc([CH]O)n1 + hydrogen atom, [H]	79.2
C-C	methyl radical, [CH3] + C[CH]c1nccc(CO)n1	77.7

**COCC(=O)CCc1ccccc1**

bond	radicals formed	bond dissociation enthalpy (kcal/mol)
C-H	COCC(=O)CCc1cc[c]cc1 + hydrogen atom, [H]	112.9
C-H	COCC(=O)CCc1c[c]ccc1 + hydrogen atom, [H]	112.5
C-H	COCC(=O)CCc1[c]cccc1 + hydrogen atom, [H]	112.4
C-C	[CH2]CC(=O)COC + phenyl radical, [c]1ccccc1	103.1
C-H	[CH2]OCC(=O)CCc1ccccc1 + hydrogen atom, [H]	97.1
C-H	COCC(=O)[CH]Cc1ccccc1 + hydrogen atom, [H]	91.9
C-H	COCC(=O)C[CH]c1ccccc1 + hydrogen atom, [H]	88.3
C-C	COC[C]=O + [CH2]Cc1ccccc1	85.2
C-H	CO[CH]C(=O)CCc1ccccc1 + hydrogen atom, [H]	84.8
C-O	methyl radical, [CH3] + [O]CC(=O)CCc1ccccc1	83.7
C-C	[CH2]OC + O=[C]CCc1ccccc1	79.5
C-O	methoxy radical, C[O] + [CH2]C(=O)CCc1ccccc1	78.8
C-C	[CH2]C(=O)COC + benzyl radical, [CH2]c1ccccc1	71.8

**C=CC1CCN(Br)CC1**

bond	radicals formed	bond dissociation enthalpy (kcal/mol)
C-H	[CH]=CC1CCN(Br)CC1 + hydrogen atom, [H]	111.6
C-H	C=[C]C1CCN(Br)CC1 + hydrogen atom, [H]	108.2
C-H	C=CC1[CH]CN(Br)CC1 + hydrogen atom, [H]	100.6
C-C	vinyl radical, [CH]=C + BrN1CC[CH]CC1	100.2
C-H	C=C[C]1CCN(Br)CC1 + hydrogen atom, [H]	84.2
Br-N	C=CC1CC[N]CC1 + bromine atom, [Br]	49.1

**CC(C)(CC(C#N)=Cc1cccc(OC(F)(F)F)c1)c1nnns1**

bond	radicals formed	bond dissociation enthalpy (kcal/mol)
C-C	CC(C)(C[C]=Cc1cccc(OC(F)(F)F)c1)c1nnns1 + [C]#N	130.0
C-F	CC(C)(CC(C#N)=Cc1cccc(O[C](F)F)c1)c1nnns1 + fluorine atom, [F]	127.0
C-C	[CH]=C(C#N)CC(C)(C)c1nnns1 + FC(F)(F)Oc1c[c]ccc1	120.3
C-H	CC(C)(CC(C#N)=Cc1cc[c]c(OC(F)(F)F)c1)c1nnns1 + hydrogen atom, [H]	115.6
C-H	CC(C)(CC(C#N)=Cc1c[c]cc(OC(F)(F)F)c1)c1nnns1 + hydrogen atom, [H]	113.5
C-H	CC(C)(CC(C#N)=Cc1[c]c(OC(F)(F)F)ccc1)c1nnns1 + hydrogen atom, [H]	112.9
C-H	CC(C)(CC(C#N)=Cc1[c]ccc(OC(F)(F)F)c1)c1nnns1 + hydrogen atom, [H]	112.6
C-O	CC(C)(CC(C#N)=Cc1c[c]ccc1)c1nnns1 + [O]C(F)(F)F	110.1
C-C	C[C](C)CC(C#N)=Cc1cccc(OC(F)(F)F)c1 + [c]1nnns1	107.5
C-H	CC(C)(CC(=[C]c1cccc(OC(F)(F)F)c1)C#N)c1nnns1 + hydrogen atom, [H]	105.9
C-H	[CH2]C(C)(CC(C#N)=Cc1cccc(OC(F)(F)F)c1)c1nnns1 + hydrogen atom, [H]	102.7
C-C	[CH2]C(C)(C)c1nnns1 + N#C[C]=Cc1cccc(OC(F)(F)F)c1	99.3
C-H	CC(C)([CH]C(C#N)=Cc1cccc(OC(F)(F)F)c1)c1nnns1 + hydrogen atom, [H]	89.3
C-O	CC(C)(CC(C#N)=Cc1cccc([O])c1)c1nnns1 + F[C](F)F	82.6
C-C	methyl radical, [CH3] + C[C](CC(C#N)=Cc1cccc(OC(F)(F)F)c1)c1nnns1	76.7
C-C	C[C](C)c1nnns1 + [CH2]C(C#N)=Cc1cccc(OC(F)(F)F)c1	60.3

**CC(CF)C(=O)O**

bond	radicals formed	bond dissociation enthalpy (kcal/mol)
C-F	[CH2]C(C)C(=O)O + fluorine atom, [F]	112.7
O-H	CC(CF)C([O])=O + hydrogen atom, [H]	110.0
C-O	CC([C]=O)CF + hydroxyl radical, [OH]	109.6
C-H	[CH2]C(CF)C(=O)O + hydrogen atom, [H]	102.6
C-H	CC([CH]F)C(=O)O + hydrogen atom, [H]	100.5
C-H	C[C](CF)C(=O)O + hydrogen atom, [H]	91.7
C-C	C[CH]CF + O=[C]O	90.9
C-C	methyl radical, [CH3] + O=C(O)[CH]CF	84.9
C-C	C[CH]C(=O)O + [CH2]F	83.6